## Isomers, calculated (gas phase, 298.15 K)

### C9H6BrF3O2 (±3 kJ/mol)

isomer: relative enthalpy (kJ/mol)
- O=C(OCC(F)(F)F)c1cccc(Br)c1: 0
- O=C(OCBr)c1cccc(C(F)(F)F)c1: 1
- COC(=O)c1ccc(Br)cc1C(F)(F)F: 23

### C14H15N (±3 kJ/mol)

- C=C(C)c1ccc(Cc2ccccc2)[nH]1: 0
- c1ccc(-c2ccc(C3CCC3)[nH]2)cc1: 35
- c1cc(C2CC2)c2[nH]c(C3CC3)cc2c1: 99

### C6H12O3S (±0.8 kJ/mol)

- COC/C=C(\C)S(C)(=O)=O: 0
- COC/C=C(/C)S(C)(=O)=O: 5

### C8H11N7OS (±3 kJ/mol)

- N#CN1CCC(NC(=O)Nc2nnns2)CC1: 0
- CC(C)(C)n1nnc(C(=O)Nc2csnn2)n1: 26
- CSc1nnc(OCc2nccc(NN)n2)[nH]1: 51

### C5H7N (±1.2 kJ/mol)

- C1=CNC=CC1: 0
- C1=CCNC=C1: 13
- NC1C=CC=C1: 22
- N[C@@H]1[C@@H]2C=C[C@H]12: 204

### C4H8N2O (±0.7 kJ/mol)

- C[C@H]1N[C@@H]1C(N)=O: 0
- C[C@H]1N[C@H]1C(N)=O: 3

### C4H7F2NSi (±0.8 kJ/mol)

- FC(F)/N=C/C=C/[SiH3]: 0
- FC(F)/N=C/C=C\[SiH3]: 7
- FC(F)/N=C\C=C\[SiH3]: 16
- FC(F)/N=C\C=C/[SiH3]: 25

### C6H5N3O3 (±2 kJ/mol)

- NC(=O)c1nccc(C(=O)O)n1: 0
- NC(=O)c1cccnc1[N+](=O)[O-]: 331